**Electron affinities of radicals, calculated (isolated molecules, 298.15 K, ±0.6 kcal/mol)**

radical: anion, electron affinity (kcal/mol)
CCC1[CH]C(=O)N(C(F)(F)F)CC1: CCC1[CH-]C(=O)N(C(F)(F)F)CC1, 45.4